Bonds broken and formed (computed, isolated molecules, 298.15 K, bond dissociation enthalpies in kJ/mol, ±2 kJ/mol):

O=[N+]([O-])C1COC(C2CC2)C1 + Cl -> O=[N+]([O-])C1COC(Cl)(C2CC2)C1 + [H][H]
Broken: C-H in O=[N+]([O-])C1COC(C2CC2)C1 390.4, Cl-H in Cl 431.1
Formed: C-Cl in O=[N+]([O-])C1COC(Cl)(C2CC2)C1 346.9, H-H in [H][H] 435.4
ΔH = 821.5 - 782.3 = 39.2 kJ/mol